Geometry (calculated, isolated molecules, Å, at the energy minimum):

27
C12H11BrN2O
C 0.405 2.450 -1.089
Br -2.223 3.614 -1.553
N 2.447 -3.623 1.064
C 0.102 -1.107 2.039
H 3.020 -4.247 -0.808
C -1.757 1.018 -0.501
C -0.122 -0.849 -0.745
H 0.179 2.281 1.122
H 1.538 -2.659 -2.049
C 0.880 -1.937 1.196
C -0.745 -0.181 1.494
O -2.855 1.176 0.375
N 1.715 -2.835 1.794
H 0.199 -1.234 3.107
C 1.562 -2.680 -0.968
H -2.100 0.672 -1.481
H 0.669 3.212 -1.806
H -3.386 1.908 0.044
H -0.108 3.962 0.465
H -0.215 -0.762 -1.821
C 2.375 -3.551 -0.293
C -0.067 2.902 0.273
C -1.037 2.341 -0.713
C -0.853 -0.038 0.084
H 0.973 1.534 -1.147
C 0.764 -1.812 -0.206
H -1.358 0.446 2.124
SMILES: O[C@H](c1ccc2nnccc2c1)C1(Br)CC1

38
C16H15N5OS
H -0.560 4.665 0.007
O -1.198 -0.269 -1.604
H 2.411 1.590 -1.200
H 4.400 -4.960 -0.584
H -5.280 1.516 -0.010
H -0.008 1.014 -2.605
C 3.619 -1.539 -0.859
N -3.377 0.580 0.237
C -0.357 1.602 0.780
H -0.702 3.327 2.162
H -3.523 -0.146 3.388
C 2.430 0.509 -1.159
C -0.051 0.569 -1.610
C -2.758 0.023 1.331
H -1.409 -1.395 1.738
N -0.286 2.951 -1.047
C -4.587 1.030 0.654
N -1.464 -0.535 1.210
C 1.230 -0.205 -1.350
C 3.624 -0.142 -0.917
H 4.538 0.417 -0.776
S 4.967 -2.583 -0.565
C 1.235 -1.586 -1.305
H 1.893 -4.430 -1.081
C -0.535 2.904 1.186
C -0.213 1.692 -0.628
C 2.435 -2.272 -1.053
H -0.473 0.663 2.676
H -2.972 0.619 -0.688
H -1.258 -0.636 -0.700
C -0.371 0.375 1.626
C 3.963 -3.982 -0.702
N -4.788 0.795 1.930
H 0.561 -0.180 1.508
H 0.319 -2.136 -1.473
C 2.664 -3.685 -0.958
N -0.475 3.669 0.075
C -3.643 0.170 2.366
SMILES: O[C@H](c1ccc2sccc2c1)c1n[nH]cc1CNc1cnc[nH]1

35
C17H12ClF2NOS
C 0.097 1.739 -1.252
H 1.201 0.823 -4.870
C 0.524 -1.747 1.444
H -1.156 1.481 -4.418
C -1.921 -1.952 1.046
C -2.546 2.409 -0.934
O -0.650 -3.758 1.940
C 1.969 -0.798 3.115
S 2.666 1.267 -0.254
H 2.336 -0.774 4.132
H 0.685 -0.899 -0.521
C -0.584 -2.679 1.035
F -2.905 -2.850 0.750
H -2.153 -1.496 2.008
H 2.821 0.677 -2.994
H 0.316 2.120 0.877
C 1.436 1.324 -1.522
C 0.991 -1.720 2.755
C -0.836 1.765 -2.319
Cl -2.324 2.846 1.726
C 1.807 1.001 -2.807
C 0.880 1.076 -3.869
C -0.360 2.104 0.034
C 1.995 0.079 0.873
C -0.418 1.438 -3.631
H -1.384 -4.318 1.675
N -2.146 2.104 -2.142
C 2.460 0.111 2.189
H -0.420 -3.025 0.009
C 1.042 -0.864 0.500
H 0.597 -2.420 3.476
H 3.195 0.849 2.481
F -1.950 -1.001 0.083
C -1.678 2.424 0.182
H -3.589 2.664 -0.798
SMILES: O[C@H](c1cccc(Sc2cccc3ncc(Cl)cc23)c1)C(F)F

34
C15H17NO
H 2.711 0.011 2.121
H 3.412 -0.339 0.543
H 3.935 -2.439 1.552
C -2.190 1.295 -1.463
C -3.350 0.615 -1.017
H -3.121 2.090 -3.235
N 0.767 -2.014 0.792
C -1.087 2.717 -3.090
C 2.666 -0.662 1.267
H -2.140 -0.713 1.851
C 1.937 -2.890 0.786
C -2.204 2.049 -2.662
C 2.901 -2.123 1.679
H 1.341 -0.370 -0.437
C -3.326 -0.095 0.153
H -1.110 3.289 -4.006
H 2.364 -3.006 -0.219
O 0.054 -0.160 2.626
H -4.215 -0.605 0.498
H 0.759 1.295 1.425
H 1.059 1.919 -0.591
H 1.683 -3.876 1.169
C 0.141 1.937 -1.160
C 0.097 2.662 -2.325
H -4.251 0.674 -1.612
C 1.264 -0.641 0.620
H 0.090 -2.256 0.081
C 0.285 0.316 1.321
C -0.991 0.462 0.516
C -0.997 1.226 -0.693
H 2.622 -2.272 2.721
C -2.142 -0.167 0.919
H 0.975 3.199 -2.656
H 0.060 -1.125 2.526
SMILES: O[C@H](c1cccc2ccccc12)[C@H]1CCCN1